**Computed effects of one substituent (gas phase, 298.15 K, machine-learned potential, ±0.5 kcal/mol)**

**Bond dissociation enthalpy**

| substituent | molecule | product | bond dissociation enthalpy (kcal/mol) |
| --- | --- | --- | --- |
| acetyl | CC(=O)C(Br)NC(=O)c1ccccc1 | CC(=O)C(Br)NC(=O)c1c[c]ccc1 + [H] | 112.9 |
| aminomethyl | NCC(Br)NC(=O)c1ccccc1 | NCC(Br)NC(=O)c1c[c]ccc1 + [H] | 112.9 |
| ethyl | CCC(Br)NC(=O)c1ccccc1 | CCC(Br)NC(=O)c1c[c]ccc1 + [H] | 112.9 |
| methyl | CC(Br)NC(=O)c1ccccc1 | CC(Br)NC(=O)c1c[c]ccc1 + [H] | 113.0 |
| methoxycarbonyl | COC(=O)C(Br)NC(=O)c1ccccc1 | COC(=O)C(Br)NC(=O)c1c[c]ccc1 + [H] | 113.0 |
| chloro | O=C(NC(Cl)Br)c1ccccc1 | O=C(NC(Cl)Br)c1c[c]ccc1 + [H] | 113.1 |
| bromo | O=C(NC(Br)Br)c1ccccc1 | O=C(NC(Br)Br)c1c[c]ccc1 + [H] | 113.1 |
| isopropyl | CC(C)C(Br)NC(=O)c1ccccc1 | CC(C)C(Br)NC(=O)c1c[c]ccc1 + [H] | 113.1 |
| trifluoromethyl | O=C(NC(Br)C(F)(F)F)c1ccccc1 | O=C(NC(Br)C(F)(F)F)c1c[c]ccc1 + [H] | 113.2 |
| hydroxy | O=C(NC(O)Br)c1ccccc1 | O=C(NC(O)Br)c1c[c]ccc1 + [H] | 113.2 |
| methylsulfonyl | CS(=O)(=O)C(Br)NC(=O)c1ccccc1 | CS(=O)(=O)C(Br)NC(=O)c1c[c]ccc1 + [H] | 113.2 |
| cyano | N#CC(Br)NC(=O)c1ccccc1 | N#CC(Br)NC(=O)c1c[c]ccc1 + [H] | 113.3 |

| substituent | molecule | product | bond dissociation enthalpy (kcal/mol) |
| --- | --- | --- | --- |
| silyl | CC#CCC([SiH3])CO | CC#C[CH]C([SiH3])CO + [H] | 85.6 |
| methylthio | CC#CCC(CO)SC | CC#C[CH]C(CO)SC + [H] | 87.2 |
| H | CC#CCCCO | CC#C[CH]CCO + [H] | 87.9 |
| 4-fluorophenyl | CC#CCC(CO)c1ccc(F)cc1 | CC#C[CH]C(CO)c1ccc(F)cc1 + [H] | 88.4 |
| chloro | CC#CCC(Cl)CO | CC#C[CH]C(Cl)CO + [H] | 88.9 |
| 2-thienyl | CC#CCC(CO)c1cccs1 | CC#C[CH]C(CO)c1cccs1 + [H] | 89.0 |
| cyanomethyl | CC#CCC(CO)CC#N | CC#C[CH]C(CO)CC#N + [H] | 89.7 |
| hydroxy | CC#CCC(O)CO | CC#C[CH]C(O)CO + [H] | 90.3 |

**Proton affinity**

| substituent | molecule | product | proton affinity (kcal/mol) |
| --- | --- | --- | --- |
| cyano | N#CC1=NCCO1 | N#CC1=NCC[OH+]1 | 163.5 |
| fluoro | FC1=NCCO1 | FC1=NCC[OH+]1 | 164.9 |
| trifluoromethyl | FC(F)(F)C1=NCCO1 | FC(F)(F)C1=NCC[OH+]1 | 167.4 |
| bromo | BrC1=NCCO1 | BrC1=NCC[OH+]1 | 173.9 |
| cyanomethyl | N#CCC1=NCCO1 | N#CCC1=NCC[OH+]1 | 175.5 |
| carboxy | O=C(O)C1=NCCO1 | O=C(O)C1=NCC[OH+]1 | 177.1 |
| ethynyl | C#CC1=NCCO1 | C#CC1=NCC[OH+]1 | 179.9 |
| fluoromethyl | FCC1=NCCO1 | FCC1=NCC[OH+]1 | 180.0 |
| methoxy | COC1=NCCO1 | COC1=NCC[OH+]1 | 181.0 |
| amino | NC1=NCCO1 | NC1=NCC[OH+]1 | 181.7 |
| methoxymethyl | COCC1=NCCO1 | COCC1=NCC[OH+]1 | 190.5 |
| 2-hydroxyethyl | OCCC1=NCCO1 | OCCC1=NCC[OH+]1 | 196.1 |